**Acidities, computed (gas phase, 298.15 K, ±0.6 kcal/mol)**

CCc1cccc(C(=O)NCC#N)c1:

{"ion_formed": "CCc1cccc(C(=O)[N-]CC#N)c1", "atom": "N", "deprotonation_enthalpy_kcal_per_mol": 338.0}
{"ion_formed": "CCc1cccc(C(=O)N[CH-]C#N)c1", "atom": "C", "deprotonation_enthalpy_kcal_per_mol": 357.8}

CCc1cccc(C(=O)NCC(=O)O)c1:

{"ion_formed": "CCc1cccc(C(=O)NCC(=O)[O-])c1", "atom": "O", "deprotonation_enthalpy_kcal_per_mol": 330.5}
{"ion_formed": "CCc1cccc(C(=O)[N-]CC(=O)O)c1", "atom": "N", "deprotonation_enthalpy_kcal_per_mol": 334.2}
{"ion_formed": "CCc1cccc(C(=O)N[CH-]C(=O)O)c1", "atom": "C", "deprotonation_enthalpy_kcal_per_mol": 353.8}

CCc1cccc(C(=O)NCC(C)(C)C)c1:

{"ion_formed": "CCc1cccc(C(=O)[N-]CC(C)(C)C)c1", "atom": "N", "deprotonation_enthalpy_kcal_per_mol": 351.4}

CCc1cccc(C(=O)NCC(C)=O)c1:

{"ion_formed": "CCc1cccc(C(=O)[N-]CC(C)=O)c1", "atom": "N", "deprotonation_enthalpy_kcal_per_mol": 346.1}
{"ion_formed": "CCc1cccc(C(=O)N[CH-]C(C)=O)c1", "atom": "C", "deprotonation_enthalpy_kcal_per_mol": 350.0}
{"ion_formed": "[CH2-]C(=O)CNC(=O)c1cccc(CC)c1", "atom": "C", "deprotonation_enthalpy_kcal_per_mol": 354.0}